## Calculated vibrations (isolated molecules, harmonic)

### COCc1cccc(NC(C)=O)c1OC, C11H15NO3

Harmonic vibrations (cm^-1): 33, 40, 52, 66, 87, 113, 126, 154, 172, 181, 225, 235, 261, 291, 312, 356, 413, 439, 496, 514, 553, 576, 585, 605, 667, 680, 773, 777, 806, 844, 914, 934, 944, 989, 997, 1017, 1032, 1057, 1061, 1105, 1143, 1185, 1189, 1192, 1206, 1215, 1242, 1266, 1281, 1297, 1327, 1354, 1399, 1406, 1453, 1477, 1479, 1491, 1496, 1499, 1500, 1502, 1514, 1519, 1528, 1567, 1638, 1653, 1756, 2997, 3009, 3026, 3055, 3063, 3116, 3122, 3133, 3138, 3154, 3159, 3174, 3200, 3254, 3619
Zero-point energy: 156.5 kcal/mol
Entropy at 298.15 K (vibrations below 60 cm^-1 counted as 60): 529.4 J/(mol K)
Rotational constants (GHz): 1.139, 0.368, 0.301

### COCc1ccccc1C#CC#N, C11H9NO

Harmonic vibrations (cm^-1): 46, 62, 68, 82, 145, 166, 208, 225, 232, 317, 361, 372, 410, 454, 494, 499, 557, 574, 616, 699, 724, 775, 830, 894, 969, 973, 1009, 1014, 1044, 1062, 1122, 1169, 1179, 1189, 1217, 1245, 1276, 1288, 1307, 1326, 1419, 1480, 1488, 1501, 1504, 1519, 1526, 1619, 1649, 2192, 2328, 2972, 3001, 3002, 3061, 3148, 3190, 3200, 3214, 3227
Zero-point energy: 106.4 kcal/mol
Entropy at 298.15 K (vibrations below 60 cm^-1 counted as 60): 466.2 J/(mol K)
Rotational constants (GHz): 0.899, 0.540, 0.339

### COCc1cccnc1NO, C7H10N2O2

Harmonic vibrations (cm^-1): 61, 87, 139, 148, 205, 210, 271, 317, 351, 419, 436, 488, 512, 551, 606, 643, 709, 784, 796, 850, 915, 938, 966, 986, 1014, 1060, 1089, 1129, 1140, 1187, 1216, 1218, 1279, 1292, 1326, 1374, 1392, 1411, 1475, 1483, 1493, 1497, 1501, 1518, 1568, 1632, 1655, 3006, 3014, 3070, 3095, 3149, 3175, 3187, 3220, 3534, 3567
Zero-point energy: 107.7 kcal/mol
Entropy at 298.15 K (vibrations below 60 cm^-1 counted as 60): 416.4 J/(mol K)
Rotational constants (GHz): 1.409, 1.053, 0.682

### COCc1ccnnc1, C6H8N2O

Harmonic vibrations (cm^-1): 46, 80, 150, 202, 229, 343, 378, 387, 458, 624, 682, 761, 851, 857, 949, 996, 998, 1020, 1050, 1072, 1114, 1169, 1184, 1189, 1236, 1261, 1272, 1316, 1373, 1431, 1481, 1488, 1502, 1507, 1522, 1602, 1641, 2975, 3003, 3004, 3062, 3150, 3167, 3192, 3226
Zero-point energy: 86.1 kcal/mol
Entropy at 298.15 K (vibrations below 60 cm^-1 counted as 60): 378.9 J/(mol K)
Rotational constants (GHz): 5.204, 0.908, 0.781